Reaction energies (calculated, gas phase, 298.15 K, machine-learned potential, ±0.5 kcal/mol)

| reaction | type | ΔH (kcal/mol) |
| --- | --- | --- |
| CSCNCCl + ClCl → ClCNCSCCl + Cl | chlorination of a saturated carbon | -25.5 |